Calculated acidities of CSCOC(=O)C(N)NC(C)=O (gas phase, 298.15 K, ±2 kJ/mol)

ion formed                 atom  deprotonation enthalpy (kJ/mol)
CSCOC(=O)C(N)[N-]C(C)=O    N     1445.6
CSCOC(=O)[C-](N)NC(C)=O    C     1505.7
[CH2-]C(=O)NC(N)C(=O)OCSC  C     1529.5
CSCOC(=O)C([NH-])NC(C)=O   N     1542.9